Computed conformers of N#C[C@H]1CCC[C@@H]1[N+](=O)[O-] (isolated molecules, atoms numbered as in the SMILES, hydrogens last, machine-learned potential, ±0.4 kJ/mol)

conformer	shape	energy above the lowest (kJ/mol)
1	C6-C7-N8-O9 -91°	0.00
2	C6-C7-N8-O9 -77°	0.17